## Enthalpies of isomers (computed, gas phase, 298.15 K)

### C9H7N5O3S (±0.8 kcal/mol)

isomer                                    relative enthalpy (kcal/mol)
O=C(Nc1cccnc1)Nc1nc([N+](=O)[O-])cs1      0.0
C#Cc1n[nH]c(C(=O)c2cn[nH]c2)c1S(N)(=O)=O  17.1

### C12H16BrN (±0.2 kcal/mol)

isomer                             relative enthalpy (kcal/mol)
CN(C)[C@@H]1CC[C@H](Br)c2ccccc21   0.0
CN(C)[C@@H]1CC[C@@H](Br)c2ccccc21  1.3

### C10H16O2 (±0.2 kcal/mol)

isomer                     relative enthalpy (kcal/mol)
C=C[C@@H](COC)O/C=C/C1CC1  0.0
C=C[C@@H](COC)O/C=C\C1CC1  0.2